Effects of one substituent, computed (gas phase, 298.15 K, ±2 kJ/mol)

**Bond dissociation enthalpy**

| substituent | molecule | product | bond dissociation enthalpy (kJ/mol) |
| --- | --- | --- | --- |
| cyano | N#CCC(=O)COC(F)(F)F | N#CC[C]=O + [CH2]OC(F)(F)F | 345 |
| amino | NCC(=O)COC(F)(F)F | NC[C]=O + [CH2]OC(F)(F)F | 339 |
| 2-thienyl | O=C(COC(F)(F)F)Cc1cccs1 | O=[C]Cc1cccs1 + [CH2]OC(F)(F)F | 346 |
| H | CC(=O)COC(F)(F)F | C[C]=O + [CH2]OC(F)(F)F | 341 |
| fluoromethyl | O=C(CCF)COC(F)(F)F | O=[C]CCF + [CH2]OC(F)(F)F | 343 |
| methylsulfonyl | CS(=O)(=O)CC(=O)COC(F)(F)F | CS(=O)(=O)C[C]=O + [CH2]OC(F)(F)F | 352 |

**Deprotonation enthalpy**

| substituent | molecule | product | deprotonation enthalpy (kJ/mol) |
| --- | --- | --- | --- |
| benzyl | NC(=O)CC(O)CCc1ccccc1 | NC(=O)CC([O-])CCc1ccccc1 | 1468 |
| ethynyl | C#CCC(O)CC(N)=O | C#CCC([O-])CC(N)=O | 1474 |
| H | CC(O)CC(N)=O | CC([O-])CC(N)=O | 1488 |
| bromo | NC(=O)CC(O)CBr | NC(=O)CC([O-])CBr | 1464 |
| cyclopropyl | NC(=O)CC(O)CC1CC1 | NC(=O)CC([O-])CC1CC1 | 1480 |
| ethyl | CCCC(O)CC(N)=O | CCCC([O-])CC(N)=O | 1479 |
| mercapto | NC(=O)CC(O)CS | NC(=O)CC([O-])CS | 1468 |
| trifluoromethyl | NC(=O)CC(O)CC(F)(F)F | NC(=O)CC([O-])CC(F)(F)F | 1458 |
| hydroxymethyl | NC(=O)CC(O)CCO | NC(=O)CC([O-])CCO | 1486 |
| nitro | NC(=O)CC(O)C[N+](=O)[O-] | NC(=O)CC([O-])C[N+](=O)[O-] | 1441 |
| acetyl | CC(=O)CC(O)CC(N)=O | CC(=O)CC([O-])CC(N)=O | 1460 |
| acetoxy | CC(=O)OCC(O)CC(N)=O | CC(=O)OCC([O-])CC(N)=O | 1472 |
| chloro | NC(=O)CC(O)CCl | NC(=O)CC([O-])CCl | 1456 |
| phenyl | NC(=O)CC(O)Cc1ccccc1 | NC(=O)CC([O-])Cc1ccccc1 | 1474 |
| amino | NCC(O)CC(N)=O | NCC([O-])CC(N)=O | 1473 |
| vinyl | C=CCC(O)CC(N)=O | C=CCC([O-])CC(N)=O | 1479 |
| aminomethyl | NCCC(O)CC(N)=O | NCCC([O-])CC(N)=O | 1476 |
| tert-butyl | CC(C)(C)CC(O)CC(N)=O | CC(C)(C)CC([O-])CC(N)=O | 1478 |
| methylthio | CSCC(O)CC(N)=O | CSCC([O-])CC(N)=O | 1473 |
| methyl | CCC(O)CC(N)=O | CCC([O-])CC(N)=O | 1484 |
| fluoro | NC(=O)CC(O)CF | NC(=O)CC([O-])CF | 1467 |
| isopropyl | CC(C)CC(O)CC(N)=O | CC(C)CC([O-])CC(N)=O | 1478 |
| formyl | NC(=O)CC(O)CC=O | NC(=O)CC([O-])CC=O | 1460 |
| acetamido | CC(=O)NCC(O)CC(N)=O | CC(=O)NCC([O-])CC(N)=O | 1453 |
| methoxy | COCC(O)CC(N)=O | COCC([O-])CC(N)=O | 1490 |
| dimethylamino | CN(C)CC(O)CC(N)=O | CN(C)CC([O-])CC(N)=O | 1492 |
| cyano | N#CCC(O)CC(N)=O | N#CCC([O-])CC(N)=O | 1443 |
| methoxycarbonyl | COC(=O)CC(O)CC(N)=O | COC(=O)CC([O-])CC(N)=O | 1475 |
| methylsulfonyl | CS(=O)(=O)CC(O)CC(N)=O | CS(=O)(=O)CC([O-])CC(N)=O | 1446 |
| hydroxy | NC(=O)CC(O)CO | NC(=O)CC([O-])CO | 1452 |
| carbamoyl | NC(=O)CC(O)CC(N)=O | NC(=O)CC([O-])CC(N)=O | 1426 |

**Proton affinity**

| substituent | molecule | product | proton affinity (kJ/mol) |
| --- | --- | --- | --- |
| nitro | O=[N+]([O-])C1=NNCC1 | O=[N+]([O-])C1=[NH+]NCC1 | 816 |
| hydroxy | OC1=NNCC1 | OC1=[NH+]NCC1 | 899 |
| allyl | C=CCC1=NNCC1 | C=CCC1=[NH+]NCC1 | 926 |
| methylthio | CSC1=NNCC1 | CSC1=[NH+]NCC1 | 918 |
| difluoromethyl | FC(F)C1=NNCC1 | FC(F)C1=[NH+]NCC1 | 855 |
| 4-aminophenyl | Nc1ccc(C2=NNCC2)cc1 | Nc1ccc(C2=[NH+]NCC2)cc1 | 962 |
| isopropenyl | C=C(C)C1=NNCC1 | C=C(C)C1=[NH+]NCC1 | 921 |
| 4-chlorophenyl | Clc1ccc(C2=NNCC2)cc1 | Clc1ccc(C2=[NH+]NCC2)cc1 | 915 |
| methylsulfonyl | CS(=O)(=O)C1=NNCC1 | CS(=O)(=O)C1=[NH+]NCC1 | 853 |
| trifluoromethyl | FC(F)(F)C1=NNCC1 | FC(F)(F)C1=[NH+]NCC1 | 841 |
| 4-cyanophenyl | N#Cc1ccc(C2=NNCC2)cc1 | N#Cc1ccc(C2=[NH+]NCC2)cc1 | 889 |
| bromo | BrC1=NNCC1 | BrC1=[NH+]NCC1 | 876 |
| 2-hydroxyethyl | OCCC1=NNCC1 | OCCC1=[NH+]NCC1 | 938 |
| tert-butyl | CC(C)(C)C1=NNCC1 | CC(C)(C)C1=[NH+]NCC1 | 933 |
| methoxy | COC1=NNCC1 | COC1=[NH+]NCC1 | 914 |
| fluoro | FC1=NNCC1 | FC1=[NH+]NCC1 | 858 |
| 2-thienyl | c1csc(C2=NNCC2)c1 | c1csc(C2=[NH+]NCC2)c1 | 926 |
| amino | NC1=NNCC1 | NC1=[NH+]NCC1 | 946 |
| cyano | N#CC1=NNCC1 | N#CC1=[NH+]NCC1 | 823 |
| silyl | [SiH3]C1=NNCC1 | [SiH3]C1=[NH+]NCC1 | 905 |
| carbamoyl | NC(=O)C1=NNCC1 | NC(=O)C1=[NH+]NCC1 | 876 |
| 4-fluorophenyl | Fc1ccc(C2=NNCC2)cc1 | Fc1ccc(C2=[NH+]NCC2)cc1 | 917 |
| ethyl | CCC1=NNCC1 | CCC1=[NH+]NCC1 | 925 |
| dimethylphosphino | CP(C)C1=NNCC1 | CP(C)C1=[NH+]NCC1 | 927 |
| methylsulfinyl | CS(=O)C1=NNCC1 | CS(=O)C1=[NH+]NCC1 | 891 |
| acetamido | CC(=O)NC1=NNCC1 | CC(=O)NC1=[NH+]NCC1 | 949 |
| oxiranyl | C1CC(C2CO2)=NN1 | C1CC(C2CO2)=[NH+]N1 | 915 |
| aminomethyl | NCC1=NNCC1 | NCC1=[NH+]NCC1 | 942 |
| 4-methylphenyl | Cc1ccc(C2=NNCC2)cc1 | Cc1ccc(C2=[NH+]NCC2)cc1 | 937 |
| formyl | O=CC1=NNCC1 | O=CC1=[NH+]NCC1 | 849 |
| benzyl | c1ccc(CC2=NNCC2)cc1 | c1ccc(CC2=[NH+]NCC2)cc1 | 937 |
| phenoxy | c1ccc(OC2=NNCC2)cc1 | c1ccc(OC2=[NH+]NCC2)cc1 | 935 |
| ethynyl | C#CC1=NNCC1 | C#CC1=[NH+]NCC1 | 893 |
| dimethylamino | CN(C)C1=NNCC1 | CN(C)C1=[NH+]NCC1 | 978 |
| dihydroxyboryl | OB(O)C1=NNCC1 | OB(O)C1=[NH+]NCC1 | 908 |
| mercapto | SC1=NNCC1 | SC1=[NH+]NCC1 | 900 |
| 2-furyl | c1coc(C2=NNCC2)c1 | c1coc(C2=[NH+]NCC2)c1 | 935 |
| cyanomethyl | N#CCC1=NNCC1 | N#CCC1=[NH+]NCC1 | 876 |
| propynyl | CC#CC1=NNCC1 | CC#CC1=[NH+]NCC1 | 920 |
| 4-nitrophenyl | O=[N+]([O-])c1ccc(C2=NNCC2)cc1 | O=[N+]([O-])c1ccc(C2=[NH+]NCC2)cc1 | 885 |